Calculated electron affinities of radicals (isolated molecules, 298.15 K, machine-learned potential, ±0.5 kcal/mol)

radical: anion, electron affinity (kcal/mol)
- CC(C)(C)C(C)(C)C[NH]: CC(C)(C)C(C)(C)C[NH-], 21.3
- CC(C)(C)C(C)(C)C[O]: CC(C)(C)C(C)(C)C[O-], 47.3
- CC(C)(C)C(C)(C)C[S]: CC(C)(C)C(C)(C)C[S-], 48.4
- CC(C)(C)CC(C)(C)[O]: CC(C)(C)CC(C)(C)[O-], 48.5
- CC(C)(C)C([NH])=O: CC(C)(C)C([NH-])=O, 64.6